Calculated enthalpies of isomers (gas phase, 298.15 K)

**C4H8ClN (±0.16 kcal/mol)**

isomer	relative enthalpy (kcal/mol)
C/C(=C\Cl)CN	0.0
C/C(=C/Cl)CN	0.5

**C17H21N3O2 (±0.3 kcal/mol)**

isomer	relative enthalpy (kcal/mol)
CC[C@H]1CCCC[C@@H](C(=O)Oc2ncnc3ccccc23)N1	0.0
CC[C@H]1CCCC[C@H](C(=O)Oc2ncnc3ccccc23)N1	1.1

**C14H15NO2 (±0.3 kcal/mol)**

isomer	relative enthalpy (kcal/mol)
CO/C(Cc1ccccc1)=N/Cc1ccco1	0.0
CO/C(Cc1ccccc1)=N\Cc1ccco1	4.2

**C13H24FNO2 (±0.7 kcal/mol)**

isomer	relative enthalpy (kcal/mol)
CC(C)(C)[C@]1(O)C[C@H](F)C[C@H](O)[C@@H]2CNC[C@@H]21	0.0
C=C[C@]1(NC)CCCC[C@H](CC)[C@]1(O)OCF	16.7

**C14H17ClN2O2S (±0.9 kcal/mol)**

isomer	relative enthalpy (kcal/mol)
CCOCCN(C)c1cc(Cl)ccc1Sc1ccon1	0.0
Cc1cc(S[C@H]2CCCC[C@]3([N+](=O)[O-])C[C@H]23)cnc1Cl	13.8

**C9H7N5O2 (±0.3 kcal/mol)**

isomer	relative enthalpy (kcal/mol)
NC(=O)c1cc(/C=C/c2nnon2)ccn1	0.0
NC(=O)c1cc(/C=C\c2nnon2)ccn1	4.7

**C14H20N2O6 (±0.3 kcal/mol)**

isomer	relative enthalpy (kcal/mol)
C[C@]1(N(O)C(=O)Oc2cc(C(N)=O)co2)CCC[C@H](CO)C1	0.0
C[C@]1(N(O)C(=O)Oc2cc(C(N)=O)co2)CCC[C@@H](CO)C1	2.3

**C13H16N2 (±0.2 kcal/mol)**

isomer	relative enthalpy (kcal/mol)
CC(C)(C)[C@H]1N[C@@H]1c1ccc(C#N)cc1	0.0
CC(C)(C)[C@H]1N[C@H]1c1ccc(C#N)cc1	1.5